**Enthalpies of isomers of C13H19BrN4O3S2 (computed, gas phase, 298.15 K, from a machine-learned potential, ±0.3 kcal/mol)**

{"isomer": "C=C[C@@]1(S)CO[C@@H](CCCc2nnon2)[C@H]2N[C@@H](SC)O[C@@]21Br", "delta_h_relative_to_the_lowest_isomer_listed_kcal_per_mol": 10.7}
{"isomer": "C=C[C@@]1(S)CO[C@@H](CCCc2nnon2)[C@@H]2N[C@H](SC)O[C@]21Br", "delta_h_relative_to_the_lowest_isomer_listed_kcal_per_mol": 5.3}
{"isomer": "C=C[C@@]1(S)CO[C@@H](CCCc2nnon2)[C@H]2N[C@@H](SC)O[C@]21Br", "delta_h_relative_to_the_lowest_isomer_listed_kcal_per_mol": 3.7}
{"isomer": "C=C[C@@]1(S)CO[C@@H](CCCc2nnon2)[C@@H]2N[C@H](SC)O[C@@]21Br", "delta_h_relative_to_the_lowest_isomer_listed_kcal_per_mol": 0.0}